**Conformers, calculated (gas phase, atoms numbered as in the SMILES, hydrogens last, machine-learned potential, ±0.4 kJ/mol)**

CO[C@]1(N)[C@@H](NC(C)=O)[C@H](Cc2ncsn2)[C@@H]1Oc1nn[nH]n1:

| conformer | shape | energy above the lowest (kJ/mol) |
| --- | --- | --- |
| 1 | C1-O2-C3-N4 70°; O2-C3-N4-H27 54°; C3-C5-N6-C7 -108°; C5-N6-C7-C8 178°; C5-C10-C11-C12 -176° | 0.00 |
| 2 | C1-O2-C3-N4 74°; O2-C3-N4-H27 -64°; C3-C5-N6-C7 -141°; C5-N6-C7-C8 -170°; C5-C10-C11-C12 62° | 1.15 |
| 3 | C1-O2-C3-N4 72°; O2-C3-N4-H27 -66°; C3-C5-N6-C7 -111°; C5-N6-C7-C8 -178°; C5-C10-C11-C12 -174° | 3.07 |
| 4 | C1-O2-C3-N4 -62°; O2-C3-N4-H27 -49°; C3-C5-N6-C7 -135°; C5-N6-C7-C8 -179°; C5-C10-C11-C12 179° | 6.86 |
| 5 | C1-O2-C3-N4 150°; O2-C3-N4-H27 -56°; C3-C5-N6-C7 -108°; C5-N6-C7-C8 175°; C5-C10-C11-C12 -177° | 9.60 |

CO[C@]1(N)[C@@H](NC(C)=O)[C@@H](Cc2ncsn2)[C@H]1Oc1nn[nH]n1:

| conformer | shape | energy above the lowest (kJ/mol) |
| --- | --- | --- |
| 1 | C1-O2-C3-N4 -67°; O2-C3-N4-H27 -35°; C3-C5-N6-C7 -152°; C5-N6-C7-C8 -179°; C5-C10-C11-C12 173° | 0.00 |
| 2 | C1-O2-C3-N4 -60°; O2-C3-N4-H27 -50°; C3-C5-N6-C7 -45°; C5-N6-C7-C8 -175°; C5-C10-C11-C12 -88°; hydrogen bond N4-H···O9 2.14 Å; hydrogen bond N6-H···N16 2.08 Å | 3.23 |
| 3 | C1-O2-C3-N4 70°; O2-C3-N4-H27 -51°; C3-C5-N6-C7 -163°; C5-N6-C7-C8 -175°; C5-C10-C11-C12 -78° | 5.26 |
| 4 | C1-O2-C3-N4 65°; O2-C3-N4-H27 -57°; C3-C5-N6-C7 -162°; C5-N6-C7-C8 19°; C5-C10-C11-C12 -68° | 6.38 |
| 5 | C1-O2-C3-N4 -64°; O2-C3-N4-H27 80°; C3-C5-N6-C7 -123°; C5-N6-C7-C8 -6°; C5-C10-C11-C12 -174° | 9.57 |

CO[C@]1(N)C[C@H](C(=O)c2cnoc2Cl)CCN1:

| conformer | shape | energy above the lowest (kJ/mol) |
| --- | --- | --- |
| 1 | C1-O2-C3-N4 -58°; O2-C3-N4-H21 -135°; C5-C6-C7-O8 -129°; C6-C7-C9-C10 -158°; O2 on C3 axial; N4 on C3 equatorial; C7 on C6 axial | 0.00 |
| 2 | C1-O2-C3-N4 -68°; O2-C3-N4-H21 -38°; C5-C6-C7-O8 -129°; C6-C7-C9-C10 25°; O2 on C3 axial; N4 on C3 equatorial; C7 on C6 axial | 1.64 |
| 3 | C1-O2-C3-N4 44°; O2-C3-N4-H21 56°; C5-C6-C7-O8 -129°; C6-C7-C9-C10 20°; O2 on C3 axial; N4 on C3 equatorial; C7 on C6 axial | 8.05 |
| 4 | C1-O2-C3-N4 -66°; O2-C3-N4-H21 68°; C5-C6-C7-O8 -140°; C6-C7-C9-C10 -57°; O2 on C3 axial; N4 on C3 equatorial; C7 on C6 axial | 11.83 |
| 5 | C1-O2-C3-N4 -176°; O2-C3-N4-H21 80°; C5-C6-C7-O8 -21°; C6-C7-C9-C10 173° | 17.77 |

CO[C@]1(N)C[C@@H](C(=O)c2cnoc2Cl)CCN1:

| conformer | shape | energy above the lowest (kJ/mol) |
| --- | --- | --- |
| 1 | C1-O2-C3-N4 -62°; O2-C3-N4-H21 67°; C5-C6-C7-O8 102°; C6-C7-C9-C10 175°; O2 on C3 axial; N4 on C3 equatorial; C7 on C6 equatorial | 0.00 |
| 2 | C1-O2-C3-N4 -60°; O2-C3-N4-H21 -57°; C5-C6-C7-O8 20°; C6-C7-C9-C10 7°; O2 on C3 axial; N4 on C3 equatorial; C7 on C6 equatorial | 6.36 |
| 3 | C1-O2-C3-N4 68°; O2-C3-N4-H21 48°; C5-C6-C7-O8 18°; C6-C7-C9-C10 -173°; O2 on C3 axial; N4 on C3 equatorial; C7 on C6 equatorial | 12.84 |
| 4 | C1-O2-C3-N4 59°; O2-C3-N4-H21 175°; C5-C6-C7-O8 100°; C6-C7-C9-C10 -12°; O2 on C3 axial; N4 on C3 equatorial; C7 on C6 equatorial | 14.23 |
| 5 | C1-O2-C3-N4 -63°; O2-C3-N4-H21 -61°; C5-C6-C7-O8 -119°; C6-C7-C9-C10 5°; O2 on C3 axial; N4 on C3 equatorial; C7 on C6 equatorial | 15.17 |

CO[C@]1(N)C[C@H](N)[C@H]([Si](C)(C)C)CCS1:

| conformer | shape | energy above the lowest (kJ/mol) |
| --- | --- | --- |
| 1 | C1-O2-C3-N4 -57°; O2-C3-N4-H19 -65°; C5-C6-N7-H24 54°; C6-C8-Si9-C10 39° | 0.00 |
| 2 | C1-O2-C3-N4 178°; O2-C3-N4-H19 -47°; C5-C6-N7-H24 168°; C6-C8-Si9-C10 -85° | 1.49 |
| 3 | C1-O2-C3-N4 -60°; O2-C3-N4-H19 157°; C5-C6-N7-H24 52°; C6-C8-Si9-C10 153° | 2.93 |
| 4 | C1-O2-C3-N4 177°; O2-C3-N4-H19 158°; C5-C6-N7-H24 56°; C6-C8-Si9-C10 -86° | 4.46 |
| 5 | C1-O2-C3-N4 -54°; O2-C3-N4-H19 -63°; C5-C6-N7-H24 175°; C6-C8-Si9-C10 -96° | 4.49 |

CO[C@]1(N)C[C@H](N)[C@@H]([Si](C)(C)C)CCS1:

| conformer | shape | energy above the lowest (kJ/mol) |
| --- | --- | --- |
| 1 | C1-O2-C3-N4 -55°; O2-C3-N4-H19 77°; C5-C6-N7-H24 59°; C6-C8-Si9-C10 163° | 0.00 |
| 2 | C1-O2-C3-N4 178°; O2-C3-N4-H19 57°; C5-C6-N7-H24 63°; C6-C8-Si9-C10 -68° | 4.24 |
| 3 | C1-O2-C3-N4 -62°; O2-C3-N4-H19 -39°; C5-C6-N7-H24 59°; C6-C8-Si9-C10 41°; hydrogen bond N7-H···O2 2.26 Å | 4.75 |
| 4 | C1-O2-C3-N4 177°; O2-C3-N4-H19 56°; C5-C6-N7-H24 168°; C6-C8-Si9-C10 173° | 8.31 |
| 5 | C1-O2-C3-N4 -54°; O2-C3-N4-H19 71°; C5-C6-N7-H24 -70°; C6-C8-Si9-C10 -78° | 9.22 |